Calculated positions (Å) and forces (eV/Å, ±0.009), distorted molecules. Atoms in the order of the SMILES, hydrogens last

# C#CCC(=O)/C=C/[C@@H](O)[SiH3]

Energy above the relaxed shape: 1.030 eV

Positions:
C1 -0.367 -0.643 -3.856
C2 0.131 -1.268 -2.947
C3 0.653 -2.176 -1.867
C4 1.198 -1.271 -0.707
O5 2.291 -1.499 -0.326
C6 0.223 -0.228 -0.173
C7 0.663 0.535 0.812
C8 -0.192 1.605 1.436
O9 -1.402 1.909 0.715
Si10 -0.722 1.127 3.226
H11 -0.661 -0.103 -4.625
H12 -0.252 -2.733 -1.535
H13 1.436 -2.803 -2.237
H14 -0.913 -0.207 -0.637
H15 1.648 0.406 1.177
H16 0.393 2.530 1.512
H17 -1.202 2.116 -0.177
H18 0.426 0.678 3.897
H19 -1.615 -0.146 2.999
H20 -1.500 2.102 3.822

Forces:
C1 1.617 -2.210 3.326
C2 0.149 -0.799 0.055
C3 -1.750 2.140 -0.095
C4 -3.151 -0.724 -1.688
O5 2.181 0.296 1.316
C6 -1.764 -1.442 -1.887
C7 -1.767 1.262 0.299
C8 -0.169 0.400 0.065
O9 -0.035 -0.676 1.690
Si10 -1.092 -2.699 -2.769
H11 -1.286 2.139 -2.961
H12 0.817 0.034 0.046
H13 0.310 -0.409 -0.054
H14 3.247 0.088 1.334
H15 0.889 -0.114 0.298
H16 0.201 -0.072 0.001
H17 0.492 0.271 -1.207
H18 1.242 -0.153 0.944
H19 0.719 1.127 0.306
H20 -0.850 1.541 0.982

# CC(=O)NCOC[S@@](C)=O

Energy above the relaxed shape: 1.649 eV

Positions:
C1 0.435 2.649 -0.840
C2 1.250 1.509 -0.491
O3 2.198 1.562 0.194
N4 0.877 0.290 -0.911
C5 1.422 -0.963 -0.580
O6 0.868 -1.576 0.597
C7 -0.344 -2.268 0.493
S8 -1.848 -1.404 0.190
C9 -1.660 -0.217 1.650
O10 -1.920 -0.541 -0.997
H11 0.360 2.855 -1.951
H12 0.748 3.493 -0.306
H13 -0.641 2.561 -0.563
H14 -0.176 0.254 -1.184
H15 1.349 -1.688 -1.449
H16 2.405 -0.753 -0.238
H17 -0.222 -2.786 -0.525
H18 -0.479 -2.907 1.247
H19 -0.837 0.332 1.531
H20 -2.471 0.405 1.650
H21 -1.596 -0.804 2.496

Forces:
C1 -2.914 0.933 -2.181
C2 -0.978 -1.920 -0.256
O3 4.144 1.481 2.708
N4 -5.550 -0.970 -2.707
C5 -0.213 -0.546 0.199
O6 -0.153 0.366 1.028
C7 2.628 2.069 -6.538
S8 -1.968 1.107 2.935
C9 -1.349 -3.084 -2.110
O10 0.808 0.316 -1.097
H11 0.499 -0.228 1.199
H12 0.842 1.192 0.419
H13 0.617 -0.538 -0.033
H14 2.303 -0.178 0.159
H15 0.098 0.818 0.959
H16 1.124 -0.208 -0.222
H17 -0.606 -0.277 1.295
H18 -0.539 -2.386 3.019
H19 3.497 1.931 -0.657
H20 -2.311 1.276 0.002
H21 0.022 -1.149 1.880

# CO/C=C\C(=O)COC(F)(F)F

Energy above the relaxed shape: 4.591 eV

Positions:
C1 -1.103 -2.043 -1.871
O2 -0.690 -0.933 -1.078
C3 -1.114 0.108 -1.660
C4 -0.881 1.421 -1.075
C5 -0.087 1.831 0.001
O6 0.129 2.919 0.295
C7 0.629 0.625 0.916
O8 1.140 1.077 1.905
C9 1.803 0.314 2.710
F10 2.610 -0.697 2.106
F11 2.429 1.000 3.753
F12 0.936 -0.675 3.290
H13 -0.754 -3.170 -1.350
H14 -0.746 -2.180 -2.740
H15 -2.346 -2.132 -1.791
H16 -1.679 0.109 -2.573
H17 -1.160 2.261 -1.713
H18 -0.291 0.030 1.150
H19 1.187 -0.018 0.258

Forces:
C1 -5.203 -4.759 9.038
O2 0.667 -3.900 -0.406
C3 0.374 8.286 1.798
C4 -1.843 -3.215 -4.285
C5 1.873 -6.699 1.663
O6 0.872 5.875 1.434
C7 -8.771 -3.819 -10.941
O8 6.667 5.716 9.720
C9 0.227 -4.793 3.013
F10 0.310 3.298 0.327
F11 -1.352 -1.691 -3.187
F12 0.311 2.431 0.298
H13 -0.839 3.528 -0.866
H14 2.569 0.339 -6.562
H15 3.379 0.368 -0.630
H16 -0.112 -0.490 -0.272
H17 -0.342 -0.327 0.155
H18 0.468 -0.056 -0.050
H19 0.747 -0.090 -0.246

# O=C(O)[C@@H](O)/C=C/S

Energy above the relaxed shape: 1.465 eV

Positions:
O1 -0.710 1.294 2.166
C2 -0.131 1.259 1.163
O3 -0.433 2.268 0.277
C4 0.811 0.244 0.515
O5 0.981 -0.768 1.345
C6 0.140 -0.326 -0.711
C7 -0.226 -1.553 -0.925
S8 -0.963 -2.339 -2.265
H9 -1.067 2.861 0.884
H10 1.663 0.823 0.133
H11 0.617 -0.518 2.211
H12 0.052 0.556 -1.577
H13 0.037 -2.155 -0.168
H14 -1.024 -1.313 -3.036

Forces:
O1 -0.855 -1.609 4.580
C2 0.135 2.052 -5.148
O3 -1.137 1.646 1.733
C4 -1.886 1.306 -1.789
O5 1.279 -2.034 3.301
C6 0.016 5.598 -3.636
C7 -0.426 0.579 -1.377
S8 -0.080 -1.308 0.483
H9 1.925 -1.735 -2.171
H10 0.443 -0.308 0.578
H11 0.308 -0.319 -0.285
H12 -0.068 -2.504 2.139
H13 0.450 -2.648 2.559
H14 -0.105 1.286 -0.968

# O=C(O)C/C=C\Cc1ccc([N+](=O)[O-])cc1

Energy above the relaxed shape: 6.692 eV

Positions:
O1 -1.055 -1.482 2.666
C2 -0.123 -2.242 2.472
O3 0.510 -2.449 3.660
C4 0.244 -3.134 1.205
C5 1.390 -2.264 0.615
C6 1.295 -1.576 -0.412
C7 0.171 -1.331 -1.157
C8 -0.300 0.262 -1.206
C9 0.191 1.123 -2.188
C10 -0.035 2.442 -2.062
C11 -0.556 3.015 -1.045
N12 -0.820 4.593 -0.959
O13 -0.440 5.082 -1.810
O14 -1.424 4.877 0.247
C15 -0.916 2.345 0.117
C16 -0.826 0.864 -0.014
H17 0.215 -1.990 4.262
H18 0.509 -4.128 1.727
H19 -0.569 -3.298 0.617
H20 2.466 -2.514 1.103
H21 2.160 -1.052 -0.824
H22 -0.689 -1.953 -0.796
H23 0.300 -1.646 -2.219
H24 0.668 0.556 -3.062
H25 0.308 3.131 -2.937
H26 -1.458 2.703 0.880
H27 -1.234 0.219 0.903

Forces:
O1 -0.326 0.227 -2.705
C2 -2.690 0.150 2.594
O3 7.530 -9.544 -10.800
C4 3.285 1.353 4.998
C5 2.997 -6.639 6.378
C6 3.381 4.005 -3.532
C7 -6.205 1.828 -3.318
C8 1.271 -1.287 2.530
C9 0.221 -4.334 -0.935
C10 3.257 2.113 -7.249
C11 -3.259 2.945 6.962
N12 -6.292 -12.698 16.349
O13 5.248 11.367 -13.182
O14 1.987 0.908 -4.664
C15 1.037 -5.762 -3.768
C16 -0.755 0.788 1.477
H17 -5.291 7.763 9.130
H18 0.288 1.510 -1.274
H19 -2.284 0.010 -1.530
H20 -2.731 0.932 -1.035
H21 0.255 -0.171 0.470
H22 0.452 0.854 -0.358
H23 0.057 0.341 0.530
H24 -0.579 1.618 1.028
H25 -0.655 -1.196 1.527
H26 -1.307 1.592 2.590
H27 1.109 1.328 -2.213

# O=C(CC1CC1)NCCO

Energy above the relaxed shape: 1.462 eV

Positions:
O1 -1.087 -1.833 0.608
C2 -0.242 -1.083 0.268
C3 1.128 -0.956 0.727
C4 2.097 -0.117 -0.065
C5 3.292 0.479 0.642
C6 2.200 1.418 0.271
N7 -0.661 0.001 -0.583
C8 -2.113 0.020 -1.135
C9 -3.185 0.332 -0.230
O10 -3.619 -0.838 0.430
H11 1.130 -0.615 1.735
H12 1.463 -2.003 0.764
H13 2.206 -0.401 -1.099
H14 3.363 0.264 1.609
H15 4.094 0.496 0.012
H16 2.287 2.053 -0.622
H17 1.506 1.745 0.984
H18 -0.038 0.705 -0.937
H19 -2.273 -0.959 -1.703
H20 -1.940 0.871 -1.944
H21 -2.792 1.112 0.474
H22 -3.974 0.808 -0.754
H23 -2.862 -1.326 0.606

Forces:
O1 -1.314 -2.959 1.341
C2 -1.139 5.679 -3.093
C3 2.002 -1.448 -0.225
C4 -0.475 1.167 0.650
C5 -2.626 0.451 -2.981
C6 -0.068 -1.307 -2.346
N7 -1.576 -1.749 0.725
C8 4.621 0.401 -4.166
C9 0.310 0.379 2.507
O10 -2.861 1.967 -0.450
H11 -0.227 0.253 0.964
H12 0.315 0.186 0.177
H13 0.196 0.095 -0.078
H14 0.792 -0.881 3.717
H15 2.360 0.158 -0.849
H16 0.228 -0.195 0.687
H17 -0.642 0.468 1.033
H18 0.146 -0.239 0.164
H19 0.076 1.320 0.821
H20 -0.890 -1.653 1.426
H21 -0.400 -0.539 -0.152
H22 -1.086 0.006 -0.473
H23 2.257 -1.559 0.603